Conformers (calculated, isolated molecules, atoms numbered as in the SMILES, hydrogens last, ±0.1 kcal/mol)

OCc1ccc2nc(C3CC3)[nH]c2c1

conformer: shape | ΔE (kcal/mol)
1: H15-O1-C2-C3 57°; O1-C2-C3-C4 -145°; N7-C8-C9-C10 30° | 0.00
2: H15-O1-C2-C3 177°; O1-C2-C3-C4 170°; N7-C8-C9-C10 33° | 0.85
3: H15-O1-C2-C3 -178°; O1-C2-C3-C4 87°; N7-C8-C9-C10 36° | 1.61
4: H15-O1-C2-C3 -50°; O1-C2-C3-C4 107°; N7-C8-C9-C10 -145° | 1.67
5: H15-O1-C2-C3 -176°; O1-C2-C3-C4 -163°; N7-C8-C9-C10 -144° | 2.44

OCc1ccc2nc(CO)[nH]c2c1

1: H14-O1-C2-C3 57°; O1-C2-C3-C4 -143°; N7-C8-C9-O10 150°; C8-C9-O10-H21 -74° | 0.00
2: H14-O1-C2-C3 -50°; O1-C2-C3-C4 102°; N7-C8-C9-O10 180°; C8-C9-O10-H21 180° | 0.29
3: H14-O1-C2-C3 -177°; O1-C2-C3-C4 -177°; N7-C8-C9-O10 -148°; C8-C9-O10-H21 71° | 0.68
4: H14-O1-C2-C3 -180°; O1-C2-C3-C4 -178°; N7-C8-C9-O10 -176°; C8-C9-O10-H21 -177° | 0.96
5: H14-O1-C2-C3 171°; O1-C2-C3-C4 -48°; N7-C8-C9-O10 -148°; C8-C9-O10-H21 73° | 1.48

OCc1ccc2nc(F)[nH]c2c1

1: H13-O1-C2-C3 -58°; O1-C2-C3-C4 141° | 0.00
2: H13-O1-C2-C3 179°; O1-C2-C3-C4 178° | 0.60
3: H13-O1-C2-C3 171°; O1-C2-C3-C4 -42° | 1.54

OCc1nc2ccc(Br)cc2[nH]1

1: H13-O1-C2-C3 -73°; O1-C2-C3-N4 148° | 0.00
2: H13-O1-C2-C3 178°; O1-C2-C3-N4 180° | 0.02

OCc1nc2ccc(F)cc2[nH]1

1: H13-O1-C2-C3 73°; O1-C2-C3-N4 -149° | 0.00
2: H13-O1-C2-C3 -179°; O1-C2-C3-N4 -179° | 0.12

OCc1nc2ccc(O)cc2[nH]1

1: H13-O1-C2-C3 72°; O1-C2-C3-N4 -147°; C7-C8-O9-H18 0° | 0.00
2: H13-O1-C2-C3 -178°; O1-C2-C3-N4 -180°; C7-C8-O9-H18 -1° | 0.32
3: H13-O1-C2-C3 71°; O1-C2-C3-N4 -146°; C7-C8-O9-H18 -180° | 0.40
4: H13-O1-C2-C3 177°; O1-C2-C3-N4 179°; C7-C8-O9-H18 -179° | 0.69